Electron affinities of radicals (computed, gas phase, 298.15 K, ±2 kJ/mol):

radical: anion; electron affinity (kJ/mol)
- CSc1cnc([S])cn1: CSc1cnc([S-])cn1; 271.0